## Conformers of COC(=O)[C@@H]1CCCCC[C@H]1Cl (calculated, gas phase, atoms numbered as in the SMILES, hydrogens last, ±0.004 eV)

conformer: shape | ΔE (eV)
1: C1-O2-C3-O4 -1°; O2-C3-C5-C6 -90° | 0.000
2: C1-O2-C3-O4 -3°; O2-C3-C5-C6 70° | 0.050
3: C1-O2-C3-O4 -2°; O2-C3-C5-C6 80° | 0.058
4: C1-O2-C3-O4 -1°; O2-C3-C5-C6 -74° | 0.067
5: C1-O2-C3-O4 1°; O2-C3-C5-C6 -172° | 0.074